Conformers, computed (isolated molecules, atoms numbered as in the SMILES, hydrogens last, ±0.4 kJ/mol)

C#Cc1cccc(NC(=O)CC=O)c1:

| conformer | shape | relative energy (kJ/mol) |
| --- | --- | --- |
| 1 | C6-C7-N8-C9 0°; C7-N8-C9-O10 0°; N8-C9-C11-C12 -1°; C9-C11-C12-O13 0°; hydrogen bond N8-H···O13 1.89 Å | 0.00 |
| 2 | C6-C7-N8-C9 -179°; C7-N8-C9-O10 0°; N8-C9-C11-C12 -1°; C9-C11-C12-O13 0°; hydrogen bond N8-H···O13 1.89 Å | 0.85 |
| 3 | C6-C7-N8-C9 5°; C7-N8-C9-O10 -2°; N8-C9-C11-C12 121°; C9-C11-C12-O13 -134° | 8.44 |

C#Cc1cccc(NC(=O)CCN)c1:

| conformer | shape | relative energy (kJ/mol) |
| --- | --- | --- |
| 1 | C6-C7-N8-C9 -178°; C7-N8-C9-O10 0°; N8-C9-C11-C12 38°; C9-C11-C12-N13 -71°; C11-C12-N13-H24 -69°; hydrogen bond N8-H···N13 1.98 Å | 0.00 |
| 2 | C6-C7-N8-C9 -2°; C7-N8-C9-O10 1°; N8-C9-C11-C12 -170°; C9-C11-C12-N13 65°; C11-C12-N13-H24 169° | 7.25 |
| 3 | C6-C7-N8-C9 8°; C7-N8-C9-O10 -3°; N8-C9-C11-C12 -76°; C9-C11-C12-N13 64°; C11-C12-N13-H24 -92° | 8.10 |
| 4 | C6-C7-N8-C9 179°; C7-N8-C9-O10 1°; N8-C9-C11-C12 -170°; C9-C11-C12-N13 65°; C11-C12-N13-H24 169° | 8.47 |
| 5 | C6-C7-N8-C9 2°; C7-N8-C9-O10 -2°; N8-C9-C11-C12 163°; C9-C11-C12-N13 -62°; C11-C12-N13-H24 -57° | 10.71 |

C#Cc1cccc(NC(=O)CN)c1:

| conformer | shape | relative energy (kJ/mol) |
| --- | --- | --- |
| 1 | C6-C7-N8-C9 -3°; C7-N8-C9-O10 0°; N8-C9-C11-N12 -14°; C9-C11-N12-H21 151°; hydrogen bond N8-H···N12 2.09 Å | 0.00 |
| 2 | C6-C7-N8-C9 179°; C7-N8-C9-O10 0°; N8-C9-C11-N12 14°; C9-C11-N12-H21 92°; hydrogen bond N8-H···N12 2.09 Å | 1.35 |
| 3 | C6-C7-N8-C9 0°; C7-N8-C9-O10 0°; N8-C9-C11-N12 180°; C9-C11-N12-H21 -58° | 11.43 |
| 4 | C6-C7-N8-C9 179°; C7-N8-C9-O10 0°; N8-C9-C11-N12 -180°; C9-C11-N12-H21 -58° | 12.75 |
| 5 | C6-C7-N8-C9 -180°; C7-N8-C9-O10 0°; N8-C9-C11-N12 0°; C9-C11-N12-H21 -64° | 17.70 |